Vibrations of C=Cc1cccc2cc(NC(C)=O)[nH]c12, C12H12N2O (calculated, isolated molecules, harmonic)

Frequencies (harmonic, cm-1): 36, 53, 69, 89, 104, 164, 179, 204, 268, 313, 321, 346, 412, 474, 491, 503, 544, 560, 574, 586, 621, 637, 677, 683, 702, 745, 755, 799, 814, 884, 904, 926, 966, 971, 992, 1014, 1022, 1047, 1059, 1079, 1110, 1173, 1193, 1221, 1252, 1267, 1321, 1333, 1365, 1388, 1407, 1439, 1462, 1479, 1484, 1501, 1529, 1539, 1626, 1636, 1667, 1681, 1740, 3059, 3139, 3150, 3158, 3163, 3175, 3186, 3203, 3248, 3250, 3623, 3658
Zero-point energy: 570.7 kJ/mol
Entropy at 298.15 K (vibrations below 60 cm^-1 counted as 60): 484.3 J/(mol K)
Rotational constants (GHz): 1.154, 0.401, 0.299